# Tautomeric equilibria, calculated (isolated molecules, 298.15 K, ±0.018 eV)

| tautomer A | tautomer B | ΔH (A to B) (eV) | ΔG (A to B) (eV) | B at equilibrium (%) |
| --- | --- | --- | --- | --- |
| CC(C=CO)CCO | CC(CC=O)CCO | -0.276 | -0.289 | >99 |
| CC(C=[N+]([O-])O)CC=O | CC(CC=O)C[N+](=O)[O-] | -0.523 | -0.505 | >99 |
| CC(C=CO)C[N+](=O)[O-] | CC(CC=O)C[N+](=O)[O-] | -0.306 | -0.323 | >99 |
| CC(C=CO)C=[N+]([O-])O | CC(CC=O)C[N+](=O)[O-] | -0.850 | -0.874 | >99 |